Calculated isomers (gas phase, 298.15 K):

C5H8F2O (±0.18 kcal/mol):

| isomer | enthalpy above the lowest of these (kcal/mol) |
| --- | --- |
| O[C@H](/C=C\CF)CF | 1.9 |
| O[C@H](/C=C/CF)CF | 0.0 |

C9H7F3N2O2 (±0.7 kcal/mol):

| isomer | enthalpy above the lowest of these (kcal/mol) |
| --- | --- |
| O/N=C(\C=N\O)c1cccc(C(F)(F)F)c1 | 1.7 |
| O=[N+]([O-])c1ccc(C/N=C/C(F)(F)F)cc1 | 8.5 |
| N=C(Cc1ccc([N+](=O)[O-])cc1)C(F)(F)F | 0.0 |